Calculated enthalpies of homolysis (isolated molecules, 298.15 K, some bonds left out, machine-learned potential, ±0.02 eV)

COC(=O)COO:

{"bond": "C-O", "radicals_formed": "C[O] + O=[C]COO", "enthalpy_of_homolysis_ev": 4.380}
{"bond": "C-H", "radicals_formed": "[CH2]OC(=O)COO + [H]", "enthalpy_of_homolysis_ev": 4.338}
{"bond": "C-O", "radicals_formed": "[CH3] + [O]C(=O)COO", "enthalpy_of_homolysis_ev": 3.935}
{"bond": "O-H", "radicals_formed": "COC(=O)CO[O] + [H]", "enthalpy_of_homolysis_ev": 3.920}
{"bond": "C-O", "radicals_formed": "[CH2]C(=O)OC + [O]O", "enthalpy_of_homolysis_ev": 2.854}
{"bond": "O-O", "radicals_formed": "COC(=O)C[O] + [OH]", "enthalpy_of_homolysis_ev": 2.076}

NCc1nc(C=O)co1:

{"bond": "C-H", "radicals_formed": "NCc1nc(C=O)[c]o1 + [H]", "enthalpy_of_homolysis_ev": 5.288}
{"bond": "C-C", "radicals_formed": "[CH2]N + O=Cc1co[c]n1", "enthalpy_of_homolysis_ev": 4.598}
{"bond": "C-C", "radicals_formed": "NCc1n[c]co1 + [CH]=O", "enthalpy_of_homolysis_ev": 4.529}
{"bond": "N-H", "radicals_formed": "[NH]Cc1nc(C=O)co1 + [H]", "enthalpy_of_homolysis_ev": 4.394}
{"bond": "C-H", "radicals_formed": "NCc1nc([C]=O)co1 + [H]", "enthalpy_of_homolysis_ev": 4.003}
{"bond": "C-H", "radicals_formed": "N[CH]c1nc(C=O)co1 + [H]", "enthalpy_of_homolysis_ev": 3.423}
{"bond": "C-N", "radicals_formed": "[NH2] + [CH2]c1nc(C=O)co1", "enthalpy_of_homolysis_ev": 3.214}